**Bond strengths of CS(=O)(=O)C(N)C(=O)OCCN, calculated (gas phase, 298.15 K, some bonds left out, ±2 kJ/mol)**

bond  radicals formed                     bond dissociation enthalpy (kJ/mol)
C-S   C[S](=O)=O + N[CH]C(=O)OCCN         215
C-N   CS(=O)(=O)[CH]C(=O)OCCN + [NH2]     364
C-C   CS(=O)(=O)[CH]N + NCCO[C]=O         337
C-O   CS(=O)(=O)C(N)[C]=O + NCC[O]        425
C-O   CS(=O)(=O)C(N)C([O])=O + [CH2]CN    391
C-C   [CH2]OC(=O)C(N)S(C)(=O)=O + [CH2]N  350
C-N   [CH2]COC(=O)C(N)S(C)(=O)=O + [NH2]  363
C-H   [CH2]S(=O)(=O)C(N)C(=O)OCCN + [H]   427
C-H   CS(=O)(=O)[C](N)C(=O)OCCN + [H]     345
N-H   CS(=O)(=O)C([NH])C(=O)OCCN + [H]    428
C-H   CS(=O)(=O)C(N)C(=O)O[CH]CN + [H]    418
C-H   CS(=O)(=O)C(N)C(=O)OC[CH]N + [H]    371
N-H   CS(=O)(=O)C(N)C(=O)OCC[NH] + [H]    423